Computed tautomers (gas phase, 298.15 K, from a machine-learned potential, ±1.7 kJ/mol):

tautomer A: tautomer B, ΔH (A to B) (kJ/mol), ΔG (A to B) (kJ/mol)
COC(O)=C(C)CCO: COC(=O)C(C)CCO, -101.9, -98.8
COC(O)=C(C)CF: COC(=O)C(C)CF, -107.7, -105.6
COC(O)=C(C)CSC: COC(=O)C(C)CSC, -109.1, -106.0